## Computed conformers (isolated molecules, atoms numbered as in the SMILES, hydrogens last, ±0.1 kcal/mol)

### C[S@@](=O)C[C@H](O)[C@@H](O)C1CC1

| conformer | shape | energy above the lowest (kcal/mol) |
| --- | --- | --- |
| 1 | C1-S2-C4-C5 -65°; S2-C4-C5-O6 69°; C4-C5-O6-H18 -106°; C4-C5-C7-O8 86°; C5-C7-O8-H20 -77°; hydrogen bond O6-H···O8 2.00 Å; hydrogen bond O8-H···O3 1.76 Å | 0.00 |
| 2 | C1-S2-C4-C5 -163°; S2-C4-C5-O6 67°; C4-C5-O6-H18 -45°; C4-C5-C7-O8 177°; C5-C7-O8-H20 -41°; hydrogen bond O6-H···O3 1.89 Å; hydrogen bond O8-H···O6 2.15 Å | 0.11 |
| 3 | C1-S2-C4-C5 -163°; S2-C4-C5-O6 71°; C4-C5-O6-H18 -48°; C4-C5-C7-O8 -179°; C5-C7-O8-H20 -42°; hydrogen bond O6-H···O3 1.93 Å; hydrogen bond O8-H···O6 2.18 Å | 0.48 |
| 4 | C1-S2-C4-C5 -78°; S2-C4-C5-O6 -71°; C4-C5-O6-H18 59°; C4-C5-C7-O8 -62°; C5-C7-O8-H20 -159°; hydrogen bond O6-H···O3 1.92 Å | 1.67 |
| 5 | C1-S2-C4-C5 -176°; S2-C4-C5-O6 -157°; C4-C5-O6-H18 -84°; C4-C5-C7-O8 70°; C5-C7-O8-H20 166°; hydrogen bond O6-H···O8 2.10 Å | 2.15 |

### C[S@@](=O)C[C@H](O)[C@H](O)C1CC1

| conformer | shape | energy above the lowest (kcal/mol) |
| --- | --- | --- |
| 1 | C1-S2-C4-C5 -73°; S2-C4-C5-O6 -65°; C4-C5-O6-H18 52°; C4-C5-C7-O8 63°; C5-C7-O8-H20 48°; hydrogen bond O6-H···O3 1.85 Å; hydrogen bond O8-H···O6 2.20 Å | 0.00 |
| 2 | C1-S2-C4-C5 -75°; S2-C4-C5-O6 -69°; C4-C5-O6-H18 56°; C4-C5-C7-O8 -55°; C5-C7-O8-H20 -160°; hydrogen bond O6-H···O3 1.90 Å | 0.94 |
| 3 | C1-S2-C4-C5 -164°; S2-C4-C5-O6 70°; C4-C5-O6-H18 -46°; C4-C5-C7-O8 -50°; C5-C7-O8-H20 -165°; hydrogen bond O6-H···O3 1.92 Å | 1.39 |
| 4 | C1-S2-C4-C5 179°; S2-C4-C5-O6 -162°; C4-C5-O6-H18 -170°; C4-C5-C7-O8 178°; C5-C7-O8-H20 -164°; hydrogen bond O6-H···O8 2.18 Å | 1.77 |
| 5 | C1-S2-C4-C5 -74°; S2-C4-C5-O6 -68°; C4-C5-O6-H18 55°; C4-C5-C7-O8 -59°; C5-C7-O8-H20 171°; hydrogen bond O6-H···O3 1.90 Å | 1.79 |

### CCCC=C=COC(C)=O

| conformer | shape | energy above the lowest (kcal/mol) |
| --- | --- | --- |
| 1 | C1-C2-C3-C4 -66°; C2-C3-C4-C5 112°; C5-C6-O7-C8 178°; C6-O7-C8-C9 179° | 0.00 |
| 2 | C1-C2-C3-C4 178°; C2-C3-C4-C5 120°; C5-C6-O7-C8 -176°; C6-O7-C8-C9 -179° | 0.05 |
| 3 | C1-C2-C3-C4 -178°; C2-C3-C4-C5 -117°; C5-C6-O7-C8 176°; C6-O7-C8-C9 179° | 0.05 |
| 4 | C1-C2-C3-C4 -63°; C2-C3-C4-C5 -115°; C5-C6-O7-C8 -177°; C6-O7-C8-C9 -179° | 0.59 |